Vibrations, computed (isolated molecules, harmonic):

O=C(CS)O/N=C\CF, C4H6FNO2S

Harmonic vibrations (cm^-1): 30, 67, 88, 121, 142, 181, 240, 299, 366, 467, 483, 544, 642, 694, 776, 824, 838, 874, 974, 1030, 1049, 1089, 1092, 1172, 1260, 1264, 1285, 1325, 1404, 1459, 1493, 1710, 1831, 2704, 3070, 3116, 3121, 3186, 3198
Zero-point energy: 272.2 kJ/mol
Entropy at 298.15 K (vibrations below 60 cm^-1 counted as 60): 419.2 J/(mol K)
Rotational constants (GHz): 2.516, 0.646, 0.554

O=C(O)COC(=O)OCS, C4H6O5S

Harmonic vibrations (cm^-1): 42, 50, 65, 112, 124, 242, 287, 310, 339, 366, 445, 501, 576, 640, 673, 699, 746, 800, 815, 882, 935, 1013, 1056, 1088, 1160, 1189, 1298, 1305, 1314, 1342, 1388, 1443, 1468, 1477, 1801, 1850, 2714, 3094, 3111, 3156, 3184, 3775
Zero-point energy: 292.3 kJ/mol
Entropy at 298.15 K (vibrations below 60 cm^-1 counted as 60): 429.0 J/(mol K)
Rotational constants (GHz): 2.384, 0.602, 0.531

Cc1ccc([C@H](C#N)CCF)cc1, C11H12FN

Harmonic vibrations (cm^-1): 19, 40, 48, 80, 106, 141, 167, 185, 293, 299, 363, 377, 406, 413, 483, 544, 559, 584, 648, 721, 733, 814, 831, 856, 883, 914, 965, 988, 995, 1014, 1041, 1066, 1072, 1082, 1122, 1135, 1207, 1216, 1226, 1245, 1273, 1301, 1332, 1338, 1364, 1392, 1419, 1430, 1449, 1478, 1496, 1503, 1522, 1556, 1626, 1666, 2292, 3041, 3052, 3071, 3078, 3107, 3108, 3128, 3130, 3170, 3172, 3186, 3188
Zero-point energy: 536.8 kJ/mol
Entropy at 298.15 K (vibrations below 60 cm^-1 counted as 60): 473.8 J/(mol K)
Rotational constants (GHz): 1.141, 0.531, 0.405

F[C@H]1CO[C@](F)(/N=C/c2ccnnn2)C1, C8H8F2N4O

Harmonic vibrations (cm^-1): 26, 41, 60, 70, 100, 126, 233, 236, 289, 334, 338, 406, 421, 455, 504, 552, 570, 619, 682, 753, 784, 805, 831, 868, 874, 883, 905, 967, 998, 1002, 1006, 1013, 1018, 1041, 1088, 1104, 1151, 1160, 1200, 1203, 1219, 1262, 1271, 1313, 1334, 1351, 1374, 1377, 1414, 1437, 1467, 1515, 1580, 1616, 1712, 3078, 3095, 3113, 3136, 3141, 3166, 3202, 3225
Zero-point energy: 437.3 kJ/mol
Entropy at 298.15 K (vibrations below 60 cm^-1 counted as 60): 475.4 J/(mol K)
Rotational constants (GHz): 2.172, 0.241, 0.231

C=C[C@H](S/C=C/CN)c1ccncc1, C11H14N2S

Harmonic vibrations (cm^-1): 25, 34, 39, 67, 81, 105, 137, 162, 187, 245, 249, 269, 301, 368, 382, 395, 406, 482, 545, 575, 671, 678, 751, 775, 794, 829, 836, 863, 876, 882, 913, 939, 966, 979, 981, 1003, 1009, 1011, 1070, 1091, 1097, 1103, 1145, 1168, 1192, 1238, 1248, 1258, 1275, 1308, 1313, 1321, 1371, 1375, 1389, 1444, 1460, 1493, 1530, 1611, 1645, 1660, 1665, 1683, 3044, 3069, 3089, 3142, 3144, 3147, 3166, 3172, 3175, 3192, 3197, 3240, 3497, 3583
Zero-point energy: 603.1 kJ/mol
Entropy at 298.15 K (vibrations below 60 cm^-1 counted as 60): 514.9 J/(mol K)
Rotational constants (GHz): 1.353, 0.254, 0.242